Computed deprotonation enthalpies (gas phase, 298.15 K, ±2 kJ/mol)

CCCN(C)C(=O)CSC:

ion formed: atom, deprotonation enthalpy (kJ/mol)
- CCCN(C)C(=O)[CH-]SC: C, 1522.5

COCc1nc(OC(F)(F)F)n(C)c1C(C)=O:

- [CH2-]C(=O)c1c(COC)nc(OC(F)(F)F)n1C: C, 1484.4

CCCOC(=O)CN(C)C:

- CCCOC(=O)[CH-]N(C)C: C, 1544.2

CS(=O)(=O)OCO:

- [CH2-]S(=O)(=O)OCO: C, 1491.4

C#CCC=Cc1cccc(OC)c1:

- [C-]#CCC=Cc1cccc(OC)c1: C, 1556.8

NCC(=O)Nc1cccc(C(F)(F)F)c1:

- NCC(=O)[N-]c1cccc(C(F)(F)F)c1: N, 1422.9
- N[CH-]C(=O)Nc1cccc(C(F)(F)F)c1: C, 1515.5

O=C(O)N1CCCCC1=O:

- O=C([O-])N1CCCCC1=O: O, 1446.3